Isomers, computed (gas phase, 298.15 K)

C3H7NO2 (±0.16 kcal/mol):

isomer             ΔH relative to the lowest isomer listed (kcal/mol)
C/[N+]([O-])=C\CO  6.9
C/[N+]([O-])=C/CO  0.0

C8H14 (±0.18 kcal/mol):

isomer                 ΔH relative to the lowest isomer listed (kcal/mol)
C[C@@H]1C=CCC[C@@H]1C  1.0
C[C@@H]1C=CCC[C@H]1C   0.0

C12H22N4O (±0.3 kcal/mol):

isomer                                     ΔH relative to the lowest isomer listed (kcal/mol)
CC(C)(C)[C@@]1(C)CC[C@@H](OCc2nnn[nH]2)C1  0.0
CC(C)(C)[C@@]1(C)CC[C@H](OCc2nnn[nH]2)C1   0.3

C14H18O2 (±0.7 kcal/mol):

isomer                               ΔH relative to the lowest isomer listed (kcal/mol)
CC(=O)O[C@@H]1CC[C@@H](Cc2ccccc2)C1  11.0
O=C(O)[C@H]1CC[C@H](Cc2ccccc2)CC1    0.0
COC(=O)[C@@H]1CCC[C@H](c2ccccc2)C1   11.0
O=C(O)[C@@H]1CCC[C@H](Cc2ccccc2)C1   0.0
COC(=O)[C@@H]1CC[C@@H](Cc2ccccc2)C1  15.7

C8H14O2 (±0.2 kcal/mol):

isomer              ΔH relative to the lowest isomer listed (kcal/mol)
COC(=O)/C=C/CC(C)C  0.0
COC(=O)/C=C\CC(C)C  1.7

C12H21N6O2PS (±0.3 kcal/mol):

isomer                                                                ΔH relative to the lowest isomer listed (kcal/mol)
CP(C)[C@@H]1NC[C@@H]2[C@@H]1[C@@H](S(C)(=O)=O)C[C@H]2/N=C/c1nnn[nH]1  15.9
CP(C)[C@@H]1NC[C@@H]2[C@H]1[C@H](S(C)(=O)=O)C[C@H]2/N=C\c1nnn[nH]1    6.6
CP(C)[C@@H]1NC[C@H]2[C@@H]1[C@@H](S(C)(=O)=O)C[C@H]2/N=C\c1nnn[nH]1   14.8
CP(C)[C@@H]1NC[C@@H]2[C@H]1[C@@H](S(C)(=O)=O)C[C@H]2/N=C/c1nnn[nH]1   0.0

C11H18O (±0.2 kcal/mol):

isomer                     ΔH relative to the lowest isomer listed (kcal/mol)
C=C[C@@H](CC)OC/C=C/C1CC1  0.3
C=C[C@@H](CC)OC/C=C\C1CC1  0.0

C7H10O (±0.4 kcal/mol):

isomer                ΔH relative to the lowest isomer listed (kcal/mol)
C#CC/C=C/[C@@H](C)O   26.4
CC#CC/C=C/OC          33.1
C=C(C)/C=C/CC=O       0.0
C=CC/C=C/CC=O         7.2
C#C/C=C\CCOC          36.6
O=C/C=C/CC1CC1        9.2
C=CC[C@@H](C=C)C=O    7.8
O=CC/C=C/C1CC1        12.9
C=C[C@@H](C=O)C(=C)C  5.6
C=C[C@@H](C=O)C1CC1   14.3
CC#C/C=C\COC          34.0
C#C/C=C\CCCO          25.6